**Calculated reaction enthalpies from bond strengths (isolated molecules, 298.15 K, bond dissociation enthalpies in kJ/mol, ±1.7 kJ/mol)**

FC=CS + S -> SC=CS + F; broken C-F in FC=CS 517.9, S-H in S 380.5; formed C-S in SC=CS 366.3, F-H in F 570.3; ΔH 898.4 - 936.6 = -38.2 kJ/mol